Geometry, computed (gas phase, Å, at the energy minimum)

O=C[C@H](O)[C@H](O)c1ccco1, C7H8O4:

Rotational constants (GHz): 2.185, 0.715, 0.683

19
O=C[C@H](O)[C@H](O)c1ccco1 C7H8O4
O 0.3757 -0.4060 3.1473
C 0.0078 -0.4857 1.9990
C 0.9084 -1.0709 0.9357
O 2.1692 -1.3548 1.4820
C 1.1043 -0.0978 -0.2319
O 1.7188 1.0843 0.2225
C -0.1851 0.2871 -0.8663
C -0.8018 1.4766 -1.0586
C -2.0386 1.1754 -1.7207
C -2.0706 -0.1687 -1.8723
O -0.9430 -0.7352 -1.3531
H -0.9909 -0.1527 1.6854
H 0.4264 -1.9790 0.5539
H 2.0770 -1.2248 2.4370
H 1.7378 -0.6078 -0.9661
H 2.4935 0.8046 0.7210
H -0.4161 2.4362 -0.7678
H -2.7949 1.8691 -2.0410
H -2.7780 -0.8498 -2.3061

O=C[C@H](O)[C@@H](O)c1ccco1, C7H8O4:

Rotational constants (GHz): 2.842, 0.647, 0.600

19
O=C[C@H](O)[C@@H](O)c1ccco1 C7H8O4
O 3.3513 0.1533 -1.7841
C 2.2059 0.5304 -1.8330
C 1.3243 0.5286 -0.6088
O 1.9937 -0.0740 0.4647
C 0.0328 -0.2443 -0.8935
O 0.3270 -1.5970 -1.1373
C -0.9384 -0.1043 0.2328
C -1.6160 -1.0063 0.9809
C -2.3996 -0.2414 1.9077
C -2.1353 1.0584 1.6433
O -1.2409 1.1657 0.6192
H 1.7584 0.9010 -2.7680
H 1.0648 1.5700 -0.3809
H 2.9046 -0.2080 0.1668
H -0.4136 0.1511 -1.8100
H 0.8911 -1.8798 -0.4082
H -1.5686 -2.0749 0.8775
H -3.0656 -0.6135 2.6651
H -2.4757 1.9850 2.0659